# Calculated electron affinities of radicals (gas phase, 298.15 K, from a machine-learned potential, ±2 kJ/mol)

| radical | anion | electron affinity (kJ/mol) |
| --- | --- | --- |
| C=CN1CCC(S)[CH]C1=O | C=CN1CCC(S)[CH-]C1=O | 205.3 |
| C=CN1CCC([S])CC1=O | C=CN1CCC([S-])CC1=O | 250.1 |